**Dissociation curves, computed (gas phase, molecules kept rigid in the shapes that they have in contact, zero with the same shapes far apart, ±0.1 kcal/mol)**

**Cl/C=C/Br and O, Br···H**

{"distance_angstrom": 2.40, "interaction_energy_kcal_per_mol": -1.9}
{"distance_angstrom": 2.60, "interaction_energy_kcal_per_mol": -3.4}
{"distance_angstrom": 2.80, "interaction_energy_kcal_per_mol": -3.7}
{"distance_angstrom": 3.00, "interaction_energy_kcal_per_mol": -3.5}
{"distance_angstrom": 3.20, "interaction_energy_kcal_per_mol": -3.1}
{"distance_angstrom": 3.50, "interaction_energy_kcal_per_mol": -2.3}
{"distance_angstrom": 3.80, "interaction_energy_kcal_per_mol": -1.7}
{"distance_angstrom": 4.30, "interaction_energy_kcal_per_mol": -1.0}
{"distance_angstrom": 4.80, "interaction_energy_kcal_per_mol": -0.6}
{"distance_angstrom": 5.80, "interaction_energy_kcal_per_mol": -0.2}
{"distance_angstrom": 6.80, "interaction_energy_kcal_per_mol": -0.1}
{"distance_angstrom": 8.80, "interaction_energy_kcal_per_mol": 0.0}

**N#CCOC=O and Clc1ccccc1, O···Cl**

{"distance_angstrom": 3.11, "interaction_energy_kcal_per_mol": -3.5}
{"distance_angstrom": 3.31, "interaction_energy_kcal_per_mol": -5.1}
{"distance_angstrom": 3.51, "interaction_energy_kcal_per_mol": -5.5}
{"distance_angstrom": 3.71, "interaction_energy_kcal_per_mol": -5.2}
{"distance_angstrom": 3.91, "interaction_energy_kcal_per_mol": -4.7}
{"distance_angstrom": 4.21, "interaction_energy_kcal_per_mol": -3.8}
{"distance_angstrom": 4.51, "interaction_energy_kcal_per_mol": -3.0}
{"distance_angstrom": 5.01, "interaction_energy_kcal_per_mol": -2.0}
{"distance_angstrom": 5.51, "interaction_energy_kcal_per_mol": -1.3}
{"distance_angstrom": 6.51, "interaction_energy_kcal_per_mol": -0.6}
{"distance_angstrom": 7.51, "interaction_energy_kcal_per_mol": -0.3}
{"distance_angstrom": 9.51, "interaction_energy_kcal_per_mol": -0.1}